Enthalpies of isomers of C9H11NO2S (calculated, isolated molecules, 298.15 K, ±2 kJ/mol)

| isomer | enthalpy above the lowest of these (kJ/mol) |
| --- | --- |
| CC(=O)Nc1cccc(OCS)c1 | 0 |
| CC(=O)CC(=N)OCc1cccs1 | 61 |
| O=S(=O)(NC1CC1)c1ccccc1 | 126 |
| O=[N+]([O-])c1ccc(CCCS)cc1 | 253 |